**Isomers of C5H8BrNO, computed (isolated molecules, 298.15 K, machine-learned potential, ±0.18 kcal/mol)**

isomer: relative enthalpy (kcal/mol)
- C=CC/C(CBr)=N\O: 0.0
- C=CC/C(CBr)=N/O: 0.6